**Electron affinities of radicals (computed, isolated molecules, 298.15 K, machine-learned potential, ±0.02 eV)**

radical: anion | electron affinity (eV)
C=CC=C=CCC[NH]: C=CC=C=CCC[NH-] | 1.066
[CH2]C(=O)CC=C=CO: [CH2-]C(=O)CC=C=CO | 2.504
CC(=O)[CH]C=C=CO: CC(=O)[CH-]C=C=CO | 2.213
CC(=O)CC=C=C[O]: CC(=O)CC=C=C[O-] | 2.276
CCC=C=CC[CH]C#N: CCC=C=CC[CH-]C#N | 1.571